Bond strengths (calculated, gas phase, 298.15 K, ±0.5 kcal/mol)

CC(=O)c1cc(O)[nH]n1

bond: radicals formed; bond dissociation enthalpy (kcal/mol)
C-C: [CH3] + O=[C]c1cc(O)[nH]n1; 87.7
C-C: C[C]=O + Oc1c[c]n[nH]1; 104.0
C-O: CC(=O)c1c[c][nH]n1 + [OH]; 116.4
C-H: [CH2]C(=O)c1cc(O)[nH]n1 + [H]; 95.9
C-H: CC(=O)c1[c]c(O)[nH]n1 + [H]; 122.5
O-H: CC(=O)c1cc([O])[nH]n1 + [H]; 78.8
N-H: CC(=O)C1=N[N]C(O)=C1 + [H]; 96.6

CC(=O)c1cc(S(C)=O)n[nH]1

C-C: [CH3] + CS(=O)c1cc([C]=O)[nH]n1; 89.1
C-C: C[C]=O + CS(=O)c1c[c][nH]n1; 107.2
C-S: CC(=O)c1c[c]n[nH]1 + C[S]=O; 69.1
C-S: CC(=O)c1cc([S]=O)n[nH]1 + [CH3]; 52.3
C-H: [CH2]C(=O)c1cc(S(C)=O)n[nH]1 + [H]; 96.2
C-H: CC(=O)c1[c]c(S(C)=O)n[nH]1 + [H]; 123.0
C-H: [CH2]S(=O)c1cc(C(C)=O)[nH]n1 + [H]; 102.7
N-H: CC(=O)C1=CC(S(C)=O)=N[N]1 + [H]; 109.0

CC(C)(C)c1cc(-c2ccccc2)n[nH]1

C-C: [CH3] + C[C](C)c1cc(-c2ccccc2)n[nH]1; 76.0
C-C: C[C](C)C + [c]1cc(-c2ccccc2)n[nH]1; 107.7
C-C: CC(C)(C)c1c[c]n[nH]1 + [c]1ccccc1; 124.0
C-H: [CH2]C(C)(C)c1cc(-c2ccccc2)n[nH]1 + [H]; 102.0
C-H: CC(C)(C)c1[c]c(-c2ccccc2)n[nH]1 + [H]; 119.5
C-H: CC(C)(C)c1cc(-c2[c]cccc2)n[nH]1 + [H]; 112.2
C-H: CC(C)(C)c1cc(-c2c[c]ccc2)n[nH]1 + [H]; 112.4
C-H: CC(C)(C)c1cc(-c2cc[c]cc2)n[nH]1 + [H]; 112.8
N-H: CC(C)(C)C1=CC(c2ccccc2)=N[N]1 + [H]; 98.1

CC(C)(C)c1cc(C=O)[nH]n1

C-C: [CH3] + C[C](C)c1cc(C=O)[nH]n1; 77.7
C-C: C[C](C)C + O=Cc1c[c]n[nH]1; 106.8
C-C: CC(C)(C)c1c[c][nH]n1 + [CH]=O; 106.5
C-H: [CH2]C(C)(C)c1cc(C=O)[nH]n1 + [H]; 102.6
C-H: CC(C)(C)c1[c]c(C=O)[nH]n1 + [H]; 120.3
C-H: CC(C)(C)c1cc([C]=O)[nH]n1 + [H]; 92.1
N-H: CC(C)(C)C1=N[N]C(C=O)=C1 + [H]; 107.0

CC(C)(C)c1cc(Cc2ccccc2)[nH]n1

C-C: [CH3] + C[C](C)c1cc(Cc2ccccc2)[nH]n1; 77.3
C-C: C[C](C)C + [c]1cc(Cc2ccccc2)[nH]n1; 105.3
C-C: CC(C)(C)c1c[c][nH]n1 + [CH2]c1ccccc1; 98.4
C-C: [CH2]c1cc(C(C)(C)C)n[nH]1 + [c]1ccccc1; 90.5
C-H: [CH2]C(C)(C)c1cc(Cc2ccccc2)[nH]n1 + [H]; 102.4
C-H: CC(C)(C)c1[c]c(Cc2ccccc2)[nH]n1 + [H]; 119.7
C-H: CC(C)(C)c1cc([CH]c2ccccc2)[nH]n1 + [H]; 81.5
C-H: CC(C)(C)c1cc(Cc2[c]cccc2)[nH]n1 + [H]; 112.7
C-H: CC(C)(C)c1cc(Cc2c[c]ccc2)[nH]n1 + [H]; 112.7
C-H: CC(C)(C)c1cc(Cc2cc[c]cc2)[nH]n1 + [H]; 113.0
N-H: CC(C)(C)C1=N[N]C(Cc2ccccc2)=C1 + [H]; 102.8

CC(C)(C)c1cc(N)[nH]n1

C-C: [CH3] + C[C](C)c1cc(N)[nH]n1; 76.9
C-C: C[C](C)C + Nc1c[c]n[nH]1; 104.7
C-N: CC(C)(C)c1c[c][nH]n1 + [NH2]; 108.1
C-H: [CH2]C(C)(C)c1cc(N)[nH]n1 + [H]; 102.3
C-H: CC(C)(C)c1[c]c(N)[nH]n1 + [H]; 120.0
N-H: CC(C)(C)c1cc([NH])[nH]n1 + [H]; 83.1
N-H: CC(C)(C)C1=N[N]C(N)=C1 + [H]; 88.5

CC(C)(C)c1cc(S)[nH]n1

C-C: [CH3] + C[C](C)c1cc(S)[nH]n1; 77.4
C-C: C[C](C)C + Sc1c[c]n[nH]1; 105.6
C-S: CC(C)(C)c1c[c][nH]n1 + [SH]; 94.1
C-H: [CH2]C(C)(C)c1cc(S)[nH]n1 + [H]; 102.6
C-H: CC(C)(C)c1[c]c(S)[nH]n1 + [H]; 120.5
S-H: CC(C)(C)c1cc([S])[nH]n1 + [H]; 75.1
N-H: CC(C)(C)C1=N[N]C(S)=C1 + [H]; 96.2

CC(C)(C)c1cc(S)n[nH]1

C-C: [CH3] + C[C](C)c1cc(S)n[nH]1; 75.9
C-C: C[C](C)C + Sc1c[c][nH]n1; 107.7
C-S: CC(C)(C)c1c[c]n[nH]1 + [SH]; 92.1
C-H: [CH2]C(C)(C)c1cc(S)n[nH]1 + [H]; 102.0
C-H: CC(C)(C)c1[c]c(S)n[nH]1 + [H]; 120.7
S-H: CC(C)(C)c1cc([S])n[nH]1 + [H]; 80.3
N-H: CC(C)(C)C1=CC(S)=N[N]1 + [H]; 96.0